**Bond dissociation enthalpy by substituent, computed (isolated molecules, 298.15 K, from a machine-learned potential, ±2 kJ/mol)**

substituent,molecule,product,bond dissociation enthalpy (kJ/mol)
ethynyl,C#Cc1ccncc1C(C)(C)C,C#Cc1ccn[c]c1C(C)(C)C + [H],441
vinyl,C=Cc1ccncc1C(C)(C)C,C=Cc1ccn[c]c1C(C)(C)C + [H],439
formyl,CC(C)(C)c1cnccc1C=O,CC(C)(C)c1[c]nccc1C=O + [H],439
aminomethyl,CC(C)(C)c1cnccc1CN,CC(C)(C)c1[c]nccc1CN + [H],437
hydroxymethyl,CC(C)(C)c1cnccc1CO,CC(C)(C)c1[c]nccc1CO + [H],437
acetyl,CC(=O)c1ccncc1C(C)(C)C,CC(=O)c1ccn[c]c1C(C)(C)C + [H],439
H,CC(C)(C)c1cccnc1 (3-tert-butylpyridine),CC(C)(C)c1[c]nccc1 + [H],441
dimethylamino,CN(C)c1ccncc1C(C)(C)C,CN(C)c1ccn[c]c1C(C)(C)C + [H],439